# Conformers (calculated, isolated molecules, atoms numbered as in the SMILES, hydrogens last, ±0.1 kcal/mol)

## CC(C)C[C@H](CN)C(C)(C)C

| conformer | shape | relative energy (kcal/mol) |
| --- | --- | --- |
| 1 | C1-C2-C4-C5 -168°; C2-C4-C5-C6 -135°; C4-C5-C6-N7 66°; C5-C6-N7-H24 -175°; C4-C5-C8-C9 71° | 0.00 |
| 2 | C1-C2-C4-C5 -179°; C2-C4-C5-C6 -59°; C4-C5-C6-N7 -59°; C5-C6-N7-H24 165°; C4-C5-C8-C9 45° | 0.45 |
| 3 | C1-C2-C4-C5 172°; C2-C4-C5-C6 -58°; C4-C5-C6-N7 92°; C5-C6-N7-H24 -178°; C4-C5-C8-C9 -169° | 0.52 |
| 4 | C1-C2-C4-C5 57°; C2-C4-C5-C6 -164°; C4-C5-C6-N7 -65°; C5-C6-N7-H24 68°; C4-C5-C8-C9 159° | 1.73 |
| 5 | C1-C2-C4-C5 -178°; C2-C4-C5-C6 -54°; C4-C5-C6-N7 175°; C5-C6-N7-H24 79°; C4-C5-C8-C9 -156° | 2.19 |

## C/[N+]([O-])=C\P(C)C

| conformer | shape | relative energy (kcal/mol) |
| --- | --- | --- |
| 1 | N2-C4-P5-C6 132° | 0.00 |
| 2 | N2-C4-P5-C6 -54° | 5.17 |

## COC(=O)[C@H]1CS[C@]2(Cl)CCC[C@@H]2C1

| conformer | shape | relative energy (kcal/mol) |
| --- | --- | --- |
| 1 | C1-O2-C3-O4 -1°; O2-C3-C5-C6 170°; C3 on C5 equatorial; Cl9 on C8 axial; C10 on C8 equatorial; C12 on C13 axial | 0.00 |
| 2 | C1-O2-C3-O4 0°; O2-C3-C5-C6 -50°; C3 on C5 equatorial; Cl9 on C8 axial; C10 on C8 equatorial; C12 on C13 axial | 0.76 |
| 3 | C1-O2-C3-O4 1°; O2-C3-C5-C6 61° | 2.75 |
| 4 | C1-O2-C3-O4 -1°; O2-C3-C5-C6 153° | 3.19 |

## COC(=O)[C@H]1CS[C@@]2(Cl)CCC[C@@H]2C1

| conformer | shape | relative energy (kcal/mol) |
| --- | --- | --- |
| 1 | C1-O2-C3-O4 2°; O2-C3-C5-C6 46°; C3 on C5 axial; Cl9 on C8 axial; C10 on C8 equatorial; C12 on C13 equatorial | 0.00 |
| 2 | C1-O2-C3-O4 0°; O2-C3-C5-C6 -150°; C3 on C5 axial; Cl9 on C8 axial; C10 on C8 equatorial; C12 on C13 equatorial | 1.03 |
| 3 | C1-O2-C3-O4 -1°; O2-C3-C5-C6 167° | 4.80 |
| 4 | C1-O2-C3-O4 0°; O2-C3-C5-C6 81° | 4.86 |

## C=C/C=C(/C(=O)C(F)F)c1ccccc1

| conformer | shape | relative energy (kcal/mol) |
| --- | --- | --- |
| 1 | C1-C2-C3-C4 180°; C3-C4-C5-O6 -180°; C4-C5-C7-F8 60°; C3-C4-C10-C11 89° | 0.00 |
| 2 | C1-C2-C3-C4 180°; C3-C4-C5-O6 0°; C4-C5-C7-F8 -60°; C3-C4-C10-C11 -89° | 0.91 |
| 3 | C1-C2-C3-C4 179°; C3-C4-C5-O6 -16°; C4-C5-C7-F8 -65°; C3-C4-C10-C11 -78° | 1.31 |
| 4 | C1-C2-C3-C4 -177°; C3-C4-C5-O6 178°; C4-C5-C7-F8 177°; C3-C4-C10-C11 -124° | 1.41 |
| 5 | C1-C2-C3-C4 -29°; C3-C4-C5-O6 -176°; C4-C5-C7-F8 -61°; C3-C4-C10-C11 -62° | 3.68 |

## CC(=O)[C@H](N)C(=O)NCCN

| conformer | shape | relative energy (kcal/mol) |
| --- | --- | --- |
| 1 | C1-C2-C4-N5 -167°; C2-C4-N5-H16 113°; C2-C4-C6-O7 -63°; C4-C6-N8-C9 179°; C6-N8-C9-C10 154°; hydrogen bond N5-H···O3 2.11 Å | 0.00 |
| 2 | C1-C2-C4-N5 177°; C2-C4-N5-H16 129°; C2-C4-C6-O7 -70°; C4-C6-N8-C9 179°; C6-N8-C9-C10 -81°; hydrogen bond N5-H···O3 2.07 Å; hydrogen bond N8-H···N5 2.13 Å | 0.73 |
| 3 | C1-C2-C4-N5 -168°; C2-C4-N5-H16 116°; C2-C4-C6-O7 -64°; C4-C6-N8-C9 179°; C6-N8-C9-C10 -84°; hydrogen bond N5-H···O3 2.09 Å; hydrogen bond N8-H···N5 2.10 Å | 0.88 |
| 4 | C1-C2-C4-N5 -177°; C2-C4-N5-H16 128°; C2-C4-C6-O7 -70°; C4-C6-N8-C9 178°; C6-N8-C9-C10 -83°; hydrogen bond N5-H···O3 2.07 Å; hydrogen bond N8-H···N5 2.12 Å | 0.91 |